## Bonds broken and formed, computed (gas phase, 298.15 K, bond dissociation enthalpies in kJ/mol, from a machine-learned potential, ±2 kJ/mol)

N#Cc1cc(Br)[nH]n1 + CCl → CBr + N#Cc1cc(Cl)[nH]n1
Broken: Br-C in N#Cc1cc(Br)[nH]n1 358.5, C-Cl in CCl 349.7
Formed: Br-C in CBr 293.5, C-Cl in N#Cc1cc(Cl)[nH]n1 419.6
ΔH = 708.2 - 713.1 = -4.9 kJ/mol

CN=C(Cc1ccc(Cl)cc1)c1ccco1 + C → CCl + CN=C(Cc1ccccc1)c1ccco1
Broken: Cl-C in CN=C(Cc1ccc(Cl)cc1)c1ccco1 407.0, C-H in C 438.0
Formed: Cl-C in CCl 349.7, C-H in CN=C(Cc1ccccc1)c1ccco1 471.9
ΔH = 845.0 - 821.6 = 23.4 kJ/mol